Conformers of OCC[C@H]1CC[C@H]2CO[C@@](F)(Cl)C[C@H]12, computed (isolated molecules, atoms numbered as in the SMILES, hydrogens last, ±0.4 kJ/mol):

{"conformer": "1", "shape": "H15-O1-C2-C3 66°; O1-C2-C3-C4 59°; C2-C3-C4-C5 64°; C6 on C7 equatorial; F11 on C10 equatorial; Cl12 on C10 axial; C4 on C14 equatorial", "relative_energy_kj_per_mol": 0.0}
{"conformer": "2", "shape": "H15-O1-C2-C3 179°; O1-C2-C3-C4 179°; C2-C3-C4-C5 65°; C6 on C7 equatorial; F11 on C10 equatorial; Cl12 on C10 axial; C4 on C14 equatorial", "relative_energy_kj_per_mol": 1.6}
{"conformer": "3", "shape": "H15-O1-C2-C3 -178°; O1-C2-C3-C4 -66°; C2-C3-C4-C5 72°; C6 on C7 equatorial; F11 on C10 equatorial; Cl12 on C10 axial; C4 on C14 equatorial", "relative_energy_kj_per_mol": 2.2}
{"conformer": "4", "shape": "H15-O1-C2-C3 -71°; O1-C2-C3-C4 -75°; C2-C3-C4-C5 -69°; C6 on C7 equatorial; F11 on C10 equatorial; Cl12 on C10 axial; C4 on C14 equatorial", "relative_energy_kj_per_mol": 7.2}
{"conformer": "5", "shape": "H15-O1-C2-C3 63°; O1-C2-C3-C4 171°; C2-C3-C4-C5 -70°; C6 on C7 equatorial; F11 on C10 equatorial; Cl12 on C10 axial; C4 on C14 equatorial", "relative_energy_kj_per_mol": 7.4}